Enthalpies of isomers (calculated, isolated molecules, 298.15 K):

C8H19NO2 (±0.5 kcal/mol):

{"isomer": "CC(C)(C)[C@@](N)(O)CCCO", "delta_h_relative_to_the_lowest_isomer_listed_kcal_per_mol": 0.0}
{"isomer": "CC(C)(C)C[C@@H](O)[C@H](O)CN", "delta_h_relative_to_the_lowest_isomer_listed_kcal_per_mol": 3.9}
{"isomer": "COCC[C@@](N)(O)C(C)(C)C", "delta_h_relative_to_the_lowest_isomer_listed_kcal_per_mol": 10.2}
{"isomer": "COC[C@@](N)(O)CC(C)(C)C", "delta_h_relative_to_the_lowest_isomer_listed_kcal_per_mol": 11.7}
{"isomer": "COC(CCN)(OC)C(C)C", "delta_h_relative_to_the_lowest_isomer_listed_kcal_per_mol": 24.7}

C8H9NO (±0.2 kcal/mol):

{"isomer": "C=C/C=C(\\CC)C(=O)C#N", "delta_h_relative_to_the_lowest_isomer_listed_kcal_per_mol": 0.0}
{"isomer": "C=C/C=C(/CC)C(=O)C#N", "delta_h_relative_to_the_lowest_isomer_listed_kcal_per_mol": 4.4}

C18H34BNO4 (±1 kcal/mol):

{"isomer": "COC(=O)C[C@@H](C)[C@@H]1NC[C@H]2CC[C@@H](B(O)O)C[C@@H]2[C@H]1C(C)(C)C", "delta_h_relative_to_the_lowest_isomer_listed_kcal_per_mol": 0.0}
{"isomer": "OCN1CC[C@@H]2CCCC[C@@]2(CO[C@H]2CCC[C@@H](B(O)O)CC2)C1", "delta_h_relative_to_the_lowest_isomer_listed_kcal_per_mol": 14.0}

C7H8O2S (±0.2 kcal/mol):

{"isomer": "O=C(O)/C=C/C=C/C=C/S", "delta_h_relative_to_the_lowest_isomer_listed_kcal_per_mol": 0.0}
{"isomer": "O=C(O)/C=C/C=C/C=C\\S", "delta_h_relative_to_the_lowest_isomer_listed_kcal_per_mol": 0.3}
{"isomer": "O=C(O)/C=C/C=C\\C=C\\S", "delta_h_relative_to_the_lowest_isomer_listed_kcal_per_mol": 1.4}
{"isomer": "O=C(O)/C=C/C=C\\C=C/S", "delta_h_relative_to_the_lowest_isomer_listed_kcal_per_mol": 1.8}